Bond lengths and angles (computed, gas phase, atoms numbered as in the SMILES, hydrogens last)

**C#CN(C(=O)O)c1ccco1**

| bond | length (Å) |
| --- | --- |
| C1#C2 | 1.201 |
| C2-N3 | 1.358 |
| N3-C4 | 1.385 |
| C4=O5 | 1.202 |
| C4-O6 | 1.340 |
| N3-C7 | 1.408 |
| C7:C8 | 1.356 |
| C8:C9 | 1.436 |
| C9:C10 | 1.351 |
| C10:O11 | 1.369 |
| O11:C7 | 1.347 |

| angle | value (degrees) |
| --- | --- |
| C1-C2-N3 | 179.2 |
| C2-N3-C4 | 121.1 |
| C2-N3-C7 | 119.2 |
| C4-N3-C7 | 119.7 |
| N3-C4-O5 | 124.3 |
| N3-C4-O6 | 110.9 |
| O5-C4-O6 | 124.8 |
| N3-C7-C8 | 134.1 |
| N3-C7-O11 | 113.7 |
| C8-C7-O11 | 112.1 |
| C7-C8-C9 | 104.6 |
| C8-C9-C10 | 106.9 |
| C9-C10-O11 | 110.2 |
| C10-O11-C7 | 106.1 |

**NC[C@@H]1C[C@H](CO)C(=O)O1**

| bond | length (Å) |
| --- | --- |
| N1-C2 | 1.456 |
| C2-C3 | 1.513 |
| C3-C4 | 1.525 |
| C4-C5 | 1.522 |
| C5-C6 | 1.522 |
| C6-O7 | 1.408 |
| C5-C8 | 1.515 |
| C8=O9 | 1.202 |
| C8-O10 | 1.348 |
| O10-C3 | 1.449 |

| angle | value (degrees) |
| --- | --- |
| N1-C2-C3 | 110.2 |
| C2-C3-C4 | 115.6 |
| C2-C3-O10 | 107.6 |
| C4-C3-O10 | 105.1 |
| C3-C4-C5 | 102.8 |
| C4-C5-C6 | 116.1 |
| C4-C5-C8 | 102.3 |
| C6-C5-C8 | 111.0 |
| C5-C6-O7 | 112.0 |
| C5-C8-O9 | 127.6 |
| C5-C8-O10 | 110.2 |
| O9-C8-O10 | 122.2 |
| C8-O10-C3 | 110.6 |

**C#CCCC(=O)/C=C/C=O**

| bond | length (Å) |
| --- | --- |
| C1#C2 | 1.205 |
| C2-C3 | 1.461 |
| C3-C4 | 1.523 |
| C4-C5 | 1.507 |
| C5=O6 | 1.212 |
| C5-C7 | 1.493 |
| C7=C8 | 1.338 |
| C8-C9 | 1.472 |
| C9=O10 | 1.209 |

| angle | value (degrees) |
| --- | --- |
| C1-C2-C3 | 178.8 |
| C2-C3-C4 | 111.6 |
| C3-C4-C5 | 112.5 |
| C4-C5-O6 | 122.5 |
| C4-C5-C7 | 116.1 |
| O6-C5-C7 | 121.4 |
| C5-C7-C8 | 121.7 |
| C7-C8-C9 | 120.6 |
| C8-C9-O10 | 123.6 |

**CN(C)[C@@H]1O[C@H]1Cc1ccccc1**

| bond | length (Å) |
| --- | --- |
| C1-N2 | 1.454 |
| N2-C3 | 1.457 |
| N2-C4 | 1.408 |
| C4-O5 | 1.457 |
| O5-C6 | 1.440 |
| C6-C7 | 1.506 |
| C7-C8 | 1.507 |
| C8:C9 | 1.397 |
| C9:C10 | 1.389 |
| C10:C11 | 1.392 |
| C11:C12 | 1.389 |
| C12:C13 | 1.392 |
| C6-C4 | 1.456 |
| C13:C8 | 1.393 |

| angle | value (degrees) |
| --- | --- |
| C1-N2-C3 | 111.3 |
| C1-N2-C4 | 115.5 |
| C3-N2-C4 | 110.8 |
| N2-C4-O5 | 119.9 |
| N2-C4-C6 | 125.3 |
| O5-C4-C6 | 59.2 |
| C4-O5-C6 | 60.3 |
| O5-C6-C7 | 116.2 |
| O5-C6-C4 | 60.4 |
| C7-C6-C4 | 121.6 |
| C6-C7-C8 | 112.2 |
| C7-C8-C9 | 120.3 |
| C7-C8-C13 | 120.9 |
| C9-C8-C13 | 118.8 |

**COCCc1cccs1**

| bond | length (Å) |
| --- | --- |
| C1-O2 | 1.408 |
| O2-C3 | 1.408 |
| C3-C4 | 1.518 |
| C4-C5 | 1.496 |
| C5:C6 | 1.368 |
| C6:C7 | 1.422 |
| C7:C8 | 1.365 |
| C8:S9 | 1.712 |
| S9:C5 | 1.721 |

| angle | value (degrees) |
| --- | --- |
| C1-O2-C3 | 111.5 |
| O2-C3-C4 | 108.3 |
| C3-C4-C5 | 111.7 |
| C4-C5-C6 | 128.1 |
| C4-C5-S9 | 121.3 |
| C6-C5-S9 | 110.5 |
| C5-C6-C7 | 113.2 |
| C6-C7-C8 | 112.3 |
| C7-C8-S9 | 111.4 |
| C8-S9-C5 | 92.5 |